**Isomers, calculated (gas phase, 298.15 K)**

C12H23ClN2 (±0.2 kcal/mol)

isomer	enthalpy above the lowest of these (kcal/mol)
C[C@@H](CCN)[C@@H]1C[C@@H]2[C@H](C1)NCC[C@@H]2Cl	4.2
C[C@@H](CCN)[C@@H]1C[C@@H]2[C@H](Cl)CCN[C@@H]2C1	1.6
C[C@@H](CCN)[C@@H]1C[C@@H]2[C@H](Cl)CCN[C@H]2C1	1.5
C[C@@H](CCN)[C@@H]1C[C@H]2[C@H](Cl)CCN[C@H]2C1	0.0

C10H18BNO5 (±0.7 kcal/mol)

isomer	enthalpy above the lowest of these (kcal/mol)
O=[N+]([O-])[C@@]1(B(O)O)C[C@H]1C[C@@H]1CCCCCO1	41.5
CC(=O)[C@@]1(NO)OCC[C@H]2CCC[C@]21B(O)O	0.0

C10H8N2O5 (±0.3 kcal/mol)

isomer	enthalpy above the lowest of these (kcal/mol)
C#C[C@@]1(C(N)=O)c2noc(CO)c2O[C@H]1C=O	0.8
C#C[C@@]1(C(N)=O)c2noc(CO)c2O[C@@H]1C=O	0.0